Computed bond lengths and angles (isolated molecules, atoms numbered as in the SMILES, hydrogens last)

Clc1nccc(Br)n1

{"bond": "Cl1-C2", "length_angstrom": 1.719}
{"bond": "C2:N3", "length_angstrom": 1.322}
{"bond": "N3:C4", "length_angstrom": 1.337}
{"bond": "C4:C5", "length_angstrom": 1.384}
{"bond": "C5:C6", "length_angstrom": 1.389}
{"bond": "C6-Br7", "length_angstrom": 1.881}
{"bond": "C6:N8", "length_angstrom": 1.319}
{"bond": "N8:C2", "length_angstrom": 1.331}

{"angle": "Cl1-C2-N3", "value_degrees": 116.3}
{"angle": "Cl1-C2-N8", "value_degrees": 115.6}
{"angle": "N3-C2-N8", "value_degrees": 128.1}
{"angle": "C2-N3-C4", "value_degrees": 115.0}
{"angle": "N3-C4-C5", "value_degrees": 122.9}
{"angle": "C4-C5-C6", "value_degrees": 115.4}
{"angle": "C5-C6-Br7", "value_degrees": 119.6}
{"angle": "C5-C6-N8", "value_degrees": 123.5}
{"angle": "Br7-C6-N8", "value_degrees": 116.9}
{"angle": "C6-N8-C2", "value_degrees": 115.0}

NC(=O)[C@H](CNc1nc[nH]n1)Oc1c[nH]c(C#CCl)n1

{"bond": "N1-C2", "length_angstrom": 1.347}
{"bond": "C2=O3", "length_angstrom": 1.219}
{"bond": "C2-C4", "length_angstrom": 1.526}
{"bond": "C4-C5", "length_angstrom": 1.523}
{"bond": "C5-N6", "length_angstrom": 1.451}
{"bond": "N6-C7", "length_angstrom": 1.371}
{"bond": "C7:N8", "length_angstrom": 1.367}
{"bond": "N8:C9", "length_angstrom": 1.319}
{"bond": "C9:N10", "length_angstrom": 1.336}
{"bond": "N10:N11", "length_angstrom": 1.363}
{"bond": "C4-O12", "length_angstrom": 1.436}
{"bond": "O12-C13", "length_angstrom": 1.351}
{"bond": "C13:C14", "length_angstrom": 1.371}
{"bond": "C14:N15", "length_angstrom": 1.372}
{"bond": "N15:C16", "length_angstrom": 1.360}
{"bond": "C16-C17", "length_angstrom": 1.417}
{"bond": "C17#C18", "length_angstrom": 1.206}
{"bond": "C18-Cl19", "length_angstrom": 1.632}
{"bond": "C16:N20", "length_angstrom": 1.322}
{"bond": "N11:C7", "length_angstrom": 1.325}
{"bond": "N20:C13", "length_angstrom": 1.363}

{"angle": "N1-C2-O3", "value_degrees": 124.1}
{"angle": "N1-C2-C4", "value_degrees": 115.9}
{"angle": "O3-C2-C4", "value_degrees": 119.9}
{"angle": "C2-C4-C5", "value_degrees": 111.2}
{"angle": "C2-C4-O12", "value_degrees": 112.3}
{"angle": "C5-C4-O12", "value_degrees": 107.1}
{"angle": "C4-C5-N6", "value_degrees": 111.9}
{"angle": "C5-N6-C7", "value_degrees": 118.2}
{"angle": "N6-C7-N8", "value_degrees": 121.6}
{"angle": "N6-C7-N11", "value_degrees": 123.2}
{"angle": "N8-C7-N11", "value_degrees": 115.2}
{"angle": "C7-N8-C9", "value_degrees": 102.4}
{"angle": "N8-C9-N10", "value_degrees": 110.4}
{"angle": "C9-N10-N11", "value_degrees": 110.5}

CO/N=C/c1nc(C=O)c2c(n1)CC[C@H](CN)C2

{"bond": "C1-O2", "length_angstrom": 1.422}
{"bond": "O2-N3", "length_angstrom": 1.384}
{"bond": "N3=C4", "length_angstrom": 1.278}
{"bond": "C4-C5", "length_angstrom": 1.469}
{"bond": "C5:N6", "length_angstrom": 1.332}
{"bond": "N6:C7", "length_angstrom": 1.333}
{"bond": "C7-C8", "length_angstrom": 1.495}
{"bond": "C8=O9", "length_angstrom": 1.208}
{"bond": "C7:C10", "length_angstrom": 1.400}
{"bond": "C10:C11", "length_angstrom": 1.402}
{"bond": "C11:N12", "length_angstrom": 1.337}
{"bond": "C11-C13", "length_angstrom": 1.501}
{"bond": "C13-C14", "length_angstrom": 1.520}
{"bond": "C14-C15", "length_angstrom": 1.521}
{"bond": "C15-C16", "length_angstrom": 1.522}
{"bond": "C16-N17", "length_angstrom": 1.462}
{"bond": "C15-C18", "length_angstrom": 1.525}
{"bond": "N12:C5", "length_angstrom": 1.335}
{"bond": "C18-C10", "length_angstrom": 1.507}

{"angle": "C1-O2-N3", "value_degrees": 108.4}
{"angle": "O2-N3-C4", "value_degrees": 110.4}
{"angle": "N3-C4-C5", "value_degrees": 120.6}
{"angle": "C4-C5-N6", "value_degrees": 119.6}
{"angle": "C4-C5-N12", "value_degrees": 114.8}
{"angle": "N6-C5-N12", "value_degrees": 125.6}
{"angle": "C5-N6-C7", "value_degrees": 116.3}
{"angle": "N6-C7-C8", "value_degrees": 112.2}
{"angle": "N6-C7-C10", "value_degrees": 123.6}
{"angle": "C8-C7-C10", "value_degrees": 124.2}
{"angle": "C7-C8-O9", "value_degrees": 125.1}
{"angle": "C7-C10-C11", "value_degrees": 114.9}
{"angle": "C7-C10-C18", "value_degrees": 123.4}
{"angle": "C11-C10-C18", "value_degrees": 121.7}